Computed proton affinities (isolated molecules, 298.15 K, machine-learned potential, ±1.9 kJ/mol)

CN(C=O)CC1CO1

{"ion_formed": "CN(C=[OH+])CC1CO1", "atom": "O", "proton_affinity_kj_per_mol": 908.0}

CN(C=O)CCC(=O)O

{"ion_formed": "CN(C=[OH+])CCC(=O)O", "atom": "O", "proton_affinity_kj_per_mol": 901.0}

CN(C=O)CCF

{"ion_formed": "CN(C=[OH+])CCF", "atom": "O", "proton_affinity_kj_per_mol": 881.4}

CN(C=O)CCN

{"ion_formed": "CN(C=O)CC[NH3+]", "atom": "N", "proton_affinity_kj_per_mol": 965.6}

CN(C=O)CCO

{"ion_formed": "CN(C=[OH+])CCO", "atom": "O", "proton_affinity_kj_per_mol": 914.8}

CN(C=O)CCc1ccccc1

{"ion_formed": "CN(C=[OH+])CCc1ccccc1", "atom": "O", "proton_affinity_kj_per_mol": 911.9}